Computed geometry (isolated molecules, Å, at the energy minimum):

32
C13H16O3
H 1.1029 -2.2611 3.1127
C 1.9241 -1.0859 -1.7070
C -1.7579 -1.4392 1.5230
H 0.6812 3.1429 -0.8958
C 0.1597 -0.9398 0.1339
H -2.4661 -1.9874 4.0499
H 1.8457 1.1351 -0.0489
H 2.0600 -1.4275 1.0113
H 1.7037 1.4134 -3.0779
O 2.1589 -2.2573 -1.6932
C -1.2180 -0.9595 0.3339
H -2.8321 -1.4466 1.6581
C 0.9867 -1.4146 1.1512
C 2.2291 1.1430 -2.1625
H -1.6960 -3.5361 3.7263
H -1.1724 4.0360 -2.1067
C 0.7290 -0.3498 -1.1196
C 0.4446 -1.8928 2.3365
C -0.9354 -1.9139 2.5419
H -0.4108 2.0260 -0.0588
H -0.8387 -2.3103 4.6518
H -2.1518 2.8955 -3.0551
H -2.2676 2.9058 -1.2804
C 0.2148 2.1509 -0.9512
H 3.0718 1.8112 -2.0081
C 1.2738 1.0739 -0.9786
C -1.5163 -2.4638 3.8139
O 2.7531 -0.1889 -2.3006
H -0.0345 -0.3403 -1.9032
O -0.5744 2.0524 -2.1151
C -1.5933 3.0268 -2.1332
H -1.8737 -0.5978 -0.4487
SMILES: COC[C@@H]1COC(=O)[C@H]1c1ccc(C)cc1

31
C12H15NO3
H -0.3506 -0.8217 -2.6255
C -1.1649 -1.4141 0.5335
H -1.9888 -1.5123 -0.1719
H -1.5313 -3.4791 1.1264
H -1.9070 1.3921 3.2851
H -1.7601 -2.3041 2.4443
C -1.2582 -0.0575 1.2035
C 1.0245 -2.2286 1.0100
H 2.9153 2.1572 -0.4490
C 1.7449 1.8091 -2.2138
H 2.1164 0.1624 0.7271
H 3.0652 3.3092 -2.5591
H 0.0850 -2.4732 -0.8448
H 0.4619 1.1664 -3.8136
O 2.2145 -2.2944 1.1113
H -2.6251 2.0797 1.8118
H -0.4401 0.0741 1.9261
H -1.1714 0.7411 0.4597
O 0.1915 -2.7128 1.9607
C -2.6739 1.2467 2.5187
C 0.8028 -0.4718 -0.8503
C 2.1939 1.5074 -0.9277
C 1.7309 0.3828 -0.2581
H 2.1103 2.9321 -3.8644
O -2.5038 0.0117 1.8602
C 0.3641 -0.1691 -2.1388
C 0.2001 -1.6481 -0.1332
C 0.8210 0.9527 -2.8150
C -1.1804 -2.5416 1.5585
N 2.1660 2.9727 -2.8605
H -3.6526 1.2310 2.9886
SMILES: COC[C@@H]1COC(=O)[C@@H]1c1ccc(N)cc1

31
C12H13NO5
H 2.3315 0.6092 1.5144
H 1.1310 2.3849 0.3420
C -0.2896 2.2890 -1.1844
C 0.6567 -0.5378 -1.1983
C 1.0321 0.3317 -0.1734
H 0.9798 -2.4689 -2.1049
C 2.6296 -1.3094 0.6238
C -0.7578 1.6997 1.0883
C 2.2255 -2.1517 -0.3993
O 2.4790 -4.1987 -1.4277
H 3.3970 -1.6291 1.3108
N 2.8534 -3.4734 -0.5183
H -3.2388 -1.0135 -1.3016
C 0.3667 1.6623 0.0370
C -2.8146 -0.9723 -0.3031
H -0.9767 -0.4243 1.3659
C 2.0252 -0.0648 0.7248
C 1.2532 -1.7859 -1.3164
H -0.3591 1.8541 2.0907
O 3.7107 -3.7690 0.3015
O 0.0453 2.2025 -2.3286
O -1.3293 3.0514 -0.7862
H -2.1090 -1.7979 -0.1718
H -0.0943 -0.2343 -1.9104
H -1.2086 3.8395 1.1064
C -1.5983 0.4404 1.1032
H -2.3905 0.5273 1.8578
C -1.5525 2.9247 0.6245
H -2.6231 2.8128 0.7753
O -2.1585 0.2710 -0.1766
H -3.6159 -1.0694 0.4347
SMILES: COC[C@@H]1COC(=O)[C@@H]1c1ccc([N+](=O)[O-])cc1